# Effects of one substituent (calculated, isolated molecules, 298.15 K, from a machine-learned potential, ±2 kJ/mol)

## Bond dissociation enthalpy

substituent: molecule | product | bond dissociation enthalpy (kJ/mol)
- silyl: CCC=C=C[SiH3] | CCC=C=[C][SiH3] + [H] | 347.0
- ethyl: CCC=C=CCC | CC[C]=C=CCC + [H] | 367.9
- tert-butyl: CCC=C=CC(C)(C)C | CCC=C=[C]C(C)(C)C + [H] | 371.1
- methylthio: CCC=C=CSC | CCC=C=[C]SC + [H] | 372.2
- H: C=C=CCC | [CH]=C=CCC + [H] | 376.6
- chloro: CCC=C=CCl | CCC=C=[C]Cl + [H] | 396.9

## Proton affinity

substituent: molecule | product | proton affinity (kJ/mol)
- cyano: N#CCSCc1ccccc1 | N#CC[SH+]Cc1ccccc1 | 799.0
- fluoro: FCSCc1ccccc1 | FC[SH+]Cc1ccccc1 | 815.9
- chloro: ClCSCc1ccccc1 | ClC[SH+]Cc1ccccc1 | 818.7
- methylsulfonyl: CS(=O)(=O)CSCc1ccccc1 | CS(=O)(=O)C[SH+]Cc1ccccc1 | 827.1
- mercapto: SCSCc1ccccc1 | SC[SH+]Cc1ccccc1 | 839.2
- carboxy: O=C(O)CSCc1ccccc1 | O=C(O)C[SH+]Cc1ccccc1 | 844.1
- acetoxy: CC(=O)OCSCc1ccccc1 | CC(=O)OC[SH+]Cc1ccccc1 | 850.6
- oxiranyl: c1ccc(CSCC2CO2)cc1 | c1ccc(C[SH+]CC2CO2)cc1 | 854.8
- H: CSCc1ccccc1 | C[SH+]Cc1ccccc1 | 855.0
- methylthio: CSCSCc1ccccc1 | CSC[SH+]Cc1ccccc1 | 855.4
- vinyl: C=CCSCc1ccccc1 | C=CC[SH+]Cc1ccccc1 | 858.1
- methoxycarbonyl: COC(=O)CSCc1ccccc1 | COC(=O)C[SH+]Cc1ccccc1 | 858.3
- acetyl: CC(=O)CSCc1ccccc1 | CC(=O)C[SH+]Cc1ccccc1 | 863.3
- methyl: CCSCc1ccccc1 | CC[SH+]Cc1ccccc1 | 864.1
- carbamoyl: NC(=O)CSCc1ccccc1 | NC(=O)C[SH+]Cc1ccccc1 | 864.6
- acetamido: CC(=O)NCSCc1ccccc1 | CC(=O)NC[SH+]Cc1ccccc1 | 867.1
- phenyl: c1ccc(CSCc2ccccc2)cc1 | c1ccc(C[SH+]Cc2ccccc2)cc1 | 867.9
- hydroxymethyl: OCCSCc1ccccc1 | OCC[SH+]Cc1ccccc1 | 869.5
- tert-butyl: CC(C)(C)CSCc1ccccc1 | CC(C)(C)C[SH+]Cc1ccccc1 | 876.5
- benzyl: c1ccc(CCSCc2ccccc2)cc1 | c1ccc(CC[SH+]Cc2ccccc2)cc1 | 878.4

substituent: molecule | product | proton affinity (kJ/mol)
- nitro: CC(C)(C)COC(=O)C(N)[N+](=O)[O-] | CC(C)(C)COC(=[OH+])C(N)[N+](=O)[O-] | 821.5
- cyano: CC(C)(C)COC(=O)C(N)C#N | CC(C)(C)COC(=[OH+])C(N)C#N | 837.5
- fluoro: CC(C)(C)COC(=O)C(N)F | CC(C)(C)COC(=[OH+])C(N)F | 838.8
- chloro: CC(C)(C)COC(=O)C(N)Cl | CC(C)(C)COC(=[OH+])C(N)Cl | 842.8
- bromo: CC(C)(C)COC(=O)C(N)Br | CC(C)(C)COC(=[OH+])C(N)Br | 842.9
- isopropyl: CC(C)C(N)C(=O)OCC(C)(C)C | CC(C)C(N)C(=[OH+])OCC(C)(C)C | 848.7
- trifluoromethyl: CC(C)(C)COC(=O)C(N)C(F)(F)F | CC(C)(C)COC(=[OH+])C(N)C(F)(F)F | 851.1
- mercapto: CC(C)(C)COC(=O)C(N)S | CC(C)(C)COC(=[OH+])C(N)S | 866.3
- carboxy: CC(C)(C)COC(=O)C(N)C(=O)O | CC(C)(C)COC(=[OH+])C(N)C(=O)O | 873.1
- methylthio: CSC(N)C(=O)OCC(C)(C)C | CSC(N)C(=[OH+])OCC(C)(C)C | 878.6
- ethynyl: C#CC(N)C(=O)OCC(C)(C)C | C#CC(N)C(=[OH+])OCC(C)(C)C | 882.1
- acetoxy: CC(=O)OC(N)C(=O)OCC(C)(C)C | CC(=O)OC(N)C(=[OH+])OCC(C)(C)C | 884.7
- amino: CC(C)(C)COC(=O)C(N)N | CC(C)(C)COC(=[OH+])C(N)N | 887.1
- H: CC(C)(C)COC(=O)CN | CC(C)(C)COC(=[OH+])CN | 887.2
- methoxycarbonyl: COC(=O)C(N)C(=O)OCC(C)(C)C | COC(=O)C(N)C(=[OH+])OCC(C)(C)C | 890.5
- vinyl: C=CC(N)C(=O)OCC(C)(C)C | C=CC(N)C(=[OH+])OCC(C)(C)C | 893.5
- hydroxymethyl: CC(C)(C)COC(=O)C(N)CO | CC(C)(C)COC(=[OH+])C(N)CO | 897.4
- phenyl: CC(C)(C)COC(=O)C(N)c1ccccc1 | CC(C)(C)COC(=[OH+])C(N)c1ccccc1 | 903.3
- cyclopropyl: CC(C)(C)COC(=O)C(N)C1CC1 | CC(C)(C)COC(=[OH+])C(N)C1CC1 | 904.0
- tert-butyl: CC(C)(C)COC(=O)C(N)C(C)(C)C | CC(C)(C)COC(=[OH+])C(N)C(C)(C)C | 905.2